## Tautomeric equilibria (calculated, isolated molecules, 298.15 K, ±0.6 kcal/mol)

tautomer A: tautomer B; ΔH (A to B) (kcal/mol); ΔG (A to B) (kcal/mol)
Cc1ccc(C(O)CC(=O)CCl)cc1: Cc1ccc(C(O)CC(O)=CCl)cc1; 6.8; 6.7
Cc1ccc(C(O)CC(=O)CCl)cc1: Cc1ccc(C(O)C=C(O)CCl)cc1; 7.8; 7.6
Cc1ccc(C(O)CC(=O)C[SiH3])cc1: Cc1ccc(C(O)C=C(O)C[SiH3])cc1; 11.0; 11.2
Cc1ccc(C(O)CC(=O)C[SiH3])cc1: Cc1ccc(C(O)CC(O)=C[SiH3])cc1; 9.5; 9.5